## Heart of single atoms of H, H20, computed

Start (Å):
H -0.07 1.40 0.05
H 0.65 2.54 -0.04
H 1.81 3.32 0.02
H 3.14 3.25 0.01
H 4.15 2.43 -0.06
H 4.53 1.06 0.08
H 4.07 -0.31 -0.02
H 3.17 -1.21 0.01
H 2.21 -2.31 0.02
H 1.34 -3.16 -0.16
H 0.34 -4.19 0.01
H -1.23 -3.13 0.04
H -2.20 -2.28 -0.04
H -3.34 -1.29 -0.01
H -4.09 -0.25 -0.02
H -4.61 1.04 -0.00
H -4.13 2.31 0.02
H -2.97 3.18 -0.04
H -1.79 3.23 -0.04
H -0.68 2.52 0.08

Relaxed: 10 H2 (hydrogen)
Energy released: 2149 kJ/mol, ±2%


## Spiral of single atoms of Mg, Mg29

Start (Å):
Mg -0.55 1.35 -0.10
Mg -2.30 0.01 0.06
Mg -1.76 -2.19 0.03
Mg 0.14 -3.40 -0.01
Mg 2.34 -2.91 -0.03
Mg 4.03 -1.34 -0.07
Mg 4.44 0.77 -0.07
Mg 3.88 3.00 0.00
Mg 2.08 4.68 -0.02
Mg 0.09 5.43 0.18
Mg -2.07 5.23 -0.10
Mg -4.19 4.30 -0.16
Mg -5.59 2.61 0.04
Mg -6.46 0.46 0.02
Mg -6.55 -1.85 0.07
Mg -5.94 -3.89 0.00
Mg -4.40 -5.78 -0.04
Mg -2.56 -7.02 0.04
Mg -0.29 -7.62 0.05
Mg 1.94 -7.62 0.13
Mg 4.18 -6.90 -0.13
Mg 5.95 -5.75 -0.03
Mg 7.47 -3.88 0.18
Mg 8.48 -1.88 0.05
Mg 8.67 0.39 0.10
Mg 8.76 2.64 -0.00
Mg 7.87 4.78 0.07
Mg 6.41 6.53 -0.07
Mg 4.96 8.33 0.05

Relaxed: Mg29
Energy released: 4463 kJ/mol, ±2%

Relaxed positions (Å):
Mg (1.90, 1.18, -0.20); Mg (-1.31, 0.81, 2.53); Mg (-1.43, 0.50, -2.44); Mg (-0.17, -2.57, -2.28); Mg (4.03, -2.62, 2.20); Mg (3.15, -3.08, -2.59); Mg (4.26, -0.21, -2.03); Mg (5.87, 1.94, -0.77); Mg (1.01, 2.85, 2.22); Mg (1.48, -0.17, -2.92); Mg (0.51, 2.70, -2.73); Mg (-0.95, 2.54, -0.07); Mg (-3.35, 0.81, 0.02); Mg (-0.43, -0.66, 0.12); Mg (-3.23, -1.58, 1.65); Mg (-3.01, -1.89, -1.29); Mg (-1.25, -3.73, 0.38); Mg (-0.72, -2.20, 2.97); Mg (1.66, -0.51, 2.52); Mg (1.40, -3.97, 1.81); Mg (1.19, -4.93, -1.05); Mg (3.92, -4.80, 0.08); Mg (5.49, -2.41, -0.46); Mg (2.21, -1.83, -0.20); Mg (4.48, 0.10, 1.09); Mg (3.49, 1.68, 3.38); Mg (3.92, 3.37, 0.95); Mg (3.46, 2.83, -2.21); Mg (1.45, 4.35, -0.43)

Heated to 2200 K, 1.5 ps at each temperature: Mg27 and 2 Mg


## Table of single atoms of C and O, C18O4

Start (Å):
C -2.88 -1.95 0.07
C -1.46 -2.03 0.00
C -0.07 -1.98 -0.01
C 1.24 -1.99 -0.08
C 2.70 -1.94 -0.07
C 2.86 -0.82 -0.05
C 2.96 0.50 0.02
C 2.94 1.98 0.01
C 1.54 1.99 0.11
C 0.11 1.96 0.05
C -1.32 1.97 -0.01
C -2.59 1.92 -0.06
C -2.95 0.85 -0.05
C -2.90 -0.66 0.05
O -2.91 -2.00 -1.45
O -2.96 -2.00 -2.87
C -2.84 1.99 -1.46
C -2.90 1.87 -2.87
O 2.96 -2.02 -1.46
O 2.96 -2.01 -2.97
C 2.93 1.97 -1.35
C 2.91 1.93 -2.85

Relaxed: C18 and 2 O2 (oxygen)
Energy released: 607 kcal/mol, ±2%


## Table of single atoms of H, Na and O, Na2H12O7

Start (Å):
O -3.29 -2.26 -0.09
O -1.71 -2.11 0.14
H 1.35 -2.11 -0.06
O 2.97 -2.21 -0.01
O 3.24 -0.92 0.03
H 3.31 0.58 -0.00
H 3.32 2.23 0.08
H 1.72 2.17 -0.07
O 0.21 2.06 0.12
H -1.39 2.20 0.03
H -2.96 2.21 -0.00
H -3.25 1.06 -0.03
Na -3.31 -0.59 0.01
O -3.16 -2.25 -1.61
H -3.24 -2.19 -3.19
H -3.14 2.09 -1.66
O -3.22 2.15 -3.19
H 3.33 -2.11 -1.56
H 3.24 -2.11 -3.22
H 3.40 2.27 -1.60
Na 3.27 2.14 -3.13

Relaxed: Na2H4O7 and 4 H2 (hydrogen)
Energy released: 784 kcal/mol, ±2%

Relaxed positions (Å):
O -1.36 -3.29 -0.59
O -0.65 -2.41 0.30
H 0.20 -2.35 -0.15
O 0.57 -2.01 -2.57
O 0.53 -0.87 -1.88
H 1.45 0.22 1.08
H 2.05 -0.18 1.27
H 2.10 3.04 -0.19
O -0.18 1.62 -0.43
H -0.27 2.29 0.25
H -3.45 2.21 0.48
H -2.74 2.27 0.28
Na -1.45 -0.29 -0.66
O -1.83 -2.48 -1.67
H -0.99 -2.43 -2.21
H -1.34 1.80 -1.51
O -2.13 1.56 -2.10
H 2.64 -0.54 -3.35
H 3.16 -0.03 -3.51
H 2.82 3.16 -0.31
Na 1.54 1.02 -1.57

Heated to 2200 K, 1.5 ps at each temperature: Na2H2O2, H2O, 2 O2 (oxygen) and 4 H2